# Vibrations of CN(C)[C@H]1CCC[C@@H]2[C@H]1CCCC[C@@H]2NC(=O)Nc1cnon1, C16H27N5O2 (calculated, isolated molecules, harmonic)

Harmonic vibrations (cm^-1): 20, 28, 34, 57, 62, 76, 93, 128, 135, 143, 159, 186, 212, 224, 242, 248, 261, 267, 303, 305, 329, 336, 350, 368, 381, 390, 396, 434, 456, 463, 477, 521, 532, 606, 616, 618, 638, 702, 754, 765, 772, 795, 820, 825, 834, 885, 894, 898, 902, 914, 927, 928, 946, 967, 982, 999, 1014, 1035, 1048, 1058, 1066, 1068, 1082, 1095, 1106, 1113, 1124, 1126, 1132, 1146, 1176, 1183, 1189, 1204, 1209, 1223, 1232, 1260, 1268, 1272, 1287, 1294, 1302, 1322, 1337, 1342, 1345, 1354, 1362, 1373, 1381, 1388, 1389, 1400, 1402, 1411, 1422, 1433, 1438, 1442, 1474, 1485, 1490, 1494, 1496, 1498, 1500, 1501, 1508, 1508, 1511, 1513, 1517, 1527, 1558, 1654, 1764, 2869, 2931, 2941, 3007, 3015, 3019, 3021, 3023, 3025, 3036, 3037, 3047, 3059, 3067, 3070, 3077, 3081, 3086, 3089, 3090, 3093, 3106, 3134, 3143, 3313, 3629, 3640
Zero-point energy: 274.6 kcal/mol
Entropy at 298.15 K (vibrations below 60 cm^-1 counted as 60): 644.7 J/(mol K)
Rotational constants (GHz): 0.405, 0.126, 0.111